Distorted molecules, computed positions (bohr) and forces (hartree/bohr, ±0.00018). Atoms in the order of the SMILES, hydrogens last

**C[Si](C)(C)C1=C[C@H]1c1ccc(N)cc1**

Energy above the relaxed shape: 0.2481 hartree

| atom | x (bohr) | y (bohr) | z (bohr) | Fx (hartree/bohr) | Fy (hartree/bohr) | Fz (hartree/bohr) |
| --- | --- | --- | --- | --- | --- | --- |
| C1 | -0.474 | 2.526 | 3.416 | -0.0754 | 0.1041 | -0.0157 |
| Si2 | -3.477 | 0.877 | 3.081 | -0.0215 | -0.0459 | -0.0309 |
| C3 | -6.481 | 2.801 | 2.658 | 0.0386 | -0.0806 | 0.2074 |
| C4 | -3.657 | -1.667 | 5.609 | -0.0981 | 0.0492 | 0.0235 |
| C5 | -3.250 | -1.043 | 0.064 | 0.0341 | 0.0283 | 0.1180 |
| C6 | -3.754 | -1.521 | -2.143 | 0.0179 | -0.0446 | -0.0758 |
| C7 | -1.304 | -2.852 | -1.152 | 0.0139 | 0.1673 | -0.0464 |
| C8 | 1.280 | -1.968 | -2.184 | -0.1135 | 0.1258 | -0.0228 |
| C9 | 1.507 | 0.623 | -3.352 | -0.0870 | -0.0298 | 0.0641 |
| C10 | 3.763 | 1.651 | -3.812 | 0.0277 | -0.0491 | 0.0022 |
| C11 | 5.853 | 0.041 | -3.631 | 0.0211 | -0.0102 | -0.0190 |
| N12 | 8.306 | 0.857 | -4.347 | -0.2089 | 0.2784 | 0.0884 |
| C13 | 5.468 | -2.479 | -2.882 | 0.1245 | 0.0933 | -0.0431 |
| C14 | 3.367 | -3.233 | -2.062 | -0.0733 | -0.0407 | 0.0233 |
| H15 | -0.385 | 4.094 | 1.793 | 0.0029 | -0.0351 | 0.0338 |
| H16 | -0.964 | 3.671 | 5.181 | 0.0223 | -0.0124 | -0.0156 |
| H17 | 1.112 | 1.485 | 3.468 | 0.0552 | -0.0350 | 0.0064 |
| H18 | -6.724 | 3.851 | 4.834 | 0.0077 | -0.0207 | -0.0607 |
| H19 | -8.124 | 1.733 | 2.672 | -0.0275 | -0.0289 | -0.0050 |
| H20 | -6.550 | 4.030 | 1.431 | -0.0012 | 0.1292 | -0.1266 |
| H21 | -3.784 | -0.516 | 7.505 | 0.0034 | -0.0305 | -0.0296 |
| H22 | -5.475 | -2.989 | 5.418 | 0.0371 | 0.0334 | 0.0054 |
| H23 | -2.145 | -2.829 | 5.541 | 0.0541 | -0.0346 | 0.0017 |
| H24 | -4.804 | -1.431 | -3.782 | -0.0198 | 0.0066 | -0.0270 |
| H25 | -1.390 | -4.617 | -1.115 | -0.0143 | -0.1539 | 0.0207 |
| H26 | -0.269 | 1.930 | -3.190 | 0.0339 | -0.0282 | -0.0112 |
| H27 | 3.876 | 3.455 | -4.437 | 0.0096 | 0.0548 | -0.0179 |
| H28 | 8.297 | 2.336 | -5.814 | -0.0089 | -0.0338 | 0.0475 |
| H29 | 9.251 | -0.168 | -4.978 | 0.2057 | -0.2438 | -0.1262 |
| H30 | 7.005 | -3.623 | -2.574 | 0.0404 | -0.0242 | -0.0032 |
| H31 | 3.124 | -5.005 | -1.557 | -0.0010 | -0.0886 | 0.0345 |

**N[C@H](O)/C=C/[N+](=O)[O-]**

Energy above the relaxed shape: 0.1506 hartree

| atom | x (bohr) | y (bohr) | z (bohr) | Fx (hartree/bohr) | Fy (hartree/bohr) | Fz (hartree/bohr) |
| --- | --- | --- | --- | --- | --- | --- |
| N1 | 1.676 | -3.829 | -0.200 | 0.0966 | -0.0047 | 0.0819 |
| C2 | 0.230 | -1.941 | 1.259 | -0.0864 | -0.2570 | 0.0028 |
| O3 | -2.490 | -2.805 | 0.400 | 0.0147 | 0.0943 | 0.0121 |
| C4 | 0.258 | 0.333 | 0.591 | 0.1505 | 0.2867 | -0.0144 |
| C5 | -1.165 | 2.023 | -0.397 | -0.0741 | 0.0189 | -0.0441 |
| N6 | -0.793 | 4.751 | -1.174 | -0.0484 | -0.0007 | -0.0165 |
| O7 | 1.271 | 5.698 | -0.831 | -0.0124 | 0.0029 | -0.0036 |
| O8 | -2.819 | 5.837 | -2.219 | 0.0789 | -0.0409 | 0.0407 |
| H9 | 2.224 | -3.132 | -1.804 | -0.0054 | 0.0223 | -0.0481 |
| H10 | 3.809 | -3.815 | 0.581 | -0.0764 | -0.0061 | -0.0145 |
| H11 | 0.066 | -2.404 | 3.207 | 0.0184 | 0.0008 | 0.0182 |
| H12 | -2.396 | -4.492 | 0.433 | 0.0057 | -0.0838 | 0.0008 |
| H13 | 2.208 | 1.634 | 1.071 | -0.0362 | -0.0444 | -0.0057 |
| H14 | -2.918 | 1.275 | -0.990 | -0.0255 | 0.0118 | -0.0095 |

**NC(=O)CC(=O)OC(=O)CC1CCC1**

Energy above the relaxed shape: 0.0710 hartree

| atom | x (bohr) | y (bohr) | z (bohr) | Fx (hartree/bohr) | Fy (hartree/bohr) | Fz (hartree/bohr) |
| --- | --- | --- | --- | --- | --- | --- |
| N1 | 2.416 | -7.303 | 2.829 | -0.0041 | -0.0018 | 0.0012 |
| C2 | -0.098 | -7.651 | 3.088 | 0.0143 | -0.0006 | -0.0076 |
| O3 | -1.135 | -9.690 | 2.895 | -0.0033 | 0.0026 | 0.0019 |
| C4 | -1.651 | -5.333 | 3.805 | -0.0484 | -0.0561 | 0.0253 |
| C5 | -1.217 | -2.943 | 2.895 | 0.2511 | 0.0878 | -0.0495 |
| O6 | 1.368 | -2.168 | 2.449 | -0.1219 | -0.0433 | 0.0226 |
| O7 | -2.762 | -1.258 | 2.440 | -0.0884 | 0.0215 | 0.0000 |
| C8 | -2.113 | 1.237 | 1.635 | 0.0188 | 0.0165 | -0.0017 |
| O9 | -2.070 | 2.887 | 3.147 | -0.0035 | -0.0105 | -0.0029 |
| C10 | -1.744 | 1.412 | -1.162 | -0.0009 | -0.0050 | 0.0002 |
| C11 | -0.788 | 3.975 | -1.977 | -0.0008 | 0.0005 | 0.0016 |
| C12 | -0.063 | 4.341 | -4.778 | -0.0005 | -0.0006 | -0.0010 |
| C13 | 2.163 | 6.002 | -3.884 | 0.0002 | 0.0006 | 0.0000 |
| C14 | 1.936 | 4.739 | -1.264 | 0.0008 | -0.0008 | 0.0005 |
| H15 | 3.122 | -5.541 | 2.720 | -0.0029 | 0.0059 | -0.0002 |
| H16 | 3.447 | -8.797 | 2.282 | -0.0008 | -0.0009 | 0.0003 |
| H17 | -1.622 | -5.192 | 5.866 | -0.0015 | -0.0023 | 0.0016 |
| H18 | -3.595 | -5.683 | 3.254 | -0.0066 | -0.0147 | 0.0065 |
| H19 | -0.426 | -0.080 | -1.713 | -0.0002 | 0.0002 | 0.0015 |
| H20 | -3.558 | 0.950 | -2.035 | -0.0010 | 0.0005 | -0.0008 |
| H21 | -2.104 | 5.443 | -1.380 | -0.0001 | 0.0003 | -0.0002 |
| H22 | -1.462 | 5.167 | -6.039 | 0.0003 | -0.0001 | 0.0004 |
| H23 | 0.617 | 2.573 | -5.592 | 0.0000 | 0.0001 | 0.0002 |
| H24 | 1.626 | 7.986 | -3.803 | -0.0001 | 0.0000 | -0.0001 |
| H25 | 3.949 | 5.831 | -4.884 | -0.0002 | -0.0001 | 0.0001 |
| H26 | 2.195 | 5.893 | 0.414 | 0.0000 | 0.0000 | -0.0002 |
| H27 | 3.141 | 3.071 | -1.130 | -0.0004 | 0.0003 | 0.0002 |

**CC#CN(CC#N)C(=O)O**

Energy above the relaxed shape: 0.2192 hartree

| atom | x (bohr) | y (bohr) | z (bohr) | Fx (hartree/bohr) | Fy (hartree/bohr) | Fz (hartree/bohr) |
| --- | --- | --- | --- | --- | --- | --- |
| C1 | -1.010 | -5.820 | -0.625 | 0.0766 | 0.0371 | 0.0953 |
| C2 | -0.474 | -3.010 | -0.687 | -0.0335 | -0.1312 | -0.0055 |
| C3 | -0.375 | -0.830 | -0.482 | 0.0048 | 0.1292 | 0.0198 |
| N4 | 0.145 | 1.748 | -0.031 | 0.0208 | -0.0615 | -0.0414 |
| C5 | 2.908 | 2.266 | -0.235 | -0.2063 | 0.2331 | 0.2690 |
| C6 | 3.747 | 2.042 | 2.519 | -0.0992 | 0.0517 | -0.2878 |
| N7 | 4.607 | 1.504 | 4.254 | 0.1144 | -0.0670 | 0.2504 |
| C8 | -1.641 | 3.578 | -0.089 | -0.0536 | 0.0751 | 0.0337 |
| O9 | -1.330 | 5.972 | 0.295 | -0.0042 | -0.1044 | -0.0246 |
| O10 | -4.048 | 2.351 | -0.189 | -0.0400 | 0.0849 | 0.0127 |
| H11 | 0.616 | -6.712 | 0.791 | -0.0458 | 0.0219 | -0.0309 |
| H12 | -2.756 | -6.597 | -0.127 | -0.0319 | 0.0095 | 0.0205 |
| H13 | -0.634 | -6.709 | -2.208 | 0.0252 | -0.0339 | -0.0883 |
| H14 | 2.482 | 4.703 | -0.256 | 0.0313 | -0.0632 | -0.0148 |
| H15 | 3.852 | 1.571 | -1.397 | 0.1449 | -0.1170 | -0.1906 |
| H16 | -5.877 | 3.912 | 0.187 | 0.0965 | -0.0641 | -0.0175 |

**C[C@@H]1C=C[C@H](CC#N)C=C1**

Energy above the relaxed shape: 0.0563 hartree

| atom | x (bohr) | y (bohr) | z (bohr) | Fx (hartree/bohr) | Fy (hartree/bohr) | Fz (hartree/bohr) |
| --- | --- | --- | --- | --- | --- | --- |
| C1 | 0.737 | 2.594 | 3.771 | 0.0730 | 0.1064 | -0.0284 |
| C2 | 0.979 | 2.896 | 0.833 | 0.0223 | -0.0890 | 0.0254 |
| C3 | -1.385 | 2.491 | -0.383 | -0.0767 | 0.0917 | 0.0287 |
| C4 | -2.204 | 0.803 | -1.914 | 0.0283 | -0.0856 | -0.0439 |
| C5 | -0.520 | -1.493 | -2.719 | 0.0305 | 0.0565 | 0.0720 |
| C6 | -1.494 | -3.936 | -1.702 | -0.0051 | -0.0112 | -0.0016 |
| C7 | -1.700 | -3.954 | 1.065 | 0.0045 | -0.0065 | 0.0001 |
| N8 | -1.716 | -4.070 | 3.251 | -0.0021 | 0.0026 | -0.0053 |
| C9 | 2.222 | -1.020 | -1.616 | -0.0341 | -0.0519 | -0.0666 |
| C10 | 2.777 | 0.930 | -0.227 | 0.0563 | 0.0128 | 0.0420 |
| H11 | -0.424 | 4.193 | 4.446 | 0.0011 | -0.0148 | 0.0025 |
| H12 | 0.151 | 0.871 | 4.177 | -0.0330 | -0.0769 | 0.0240 |
| H13 | 2.770 | 2.913 | 4.572 | -0.0373 | -0.0077 | -0.0102 |
| H14 | 1.853 | 4.520 | 0.360 | 0.0184 | 0.0664 | -0.0108 |
| H15 | -2.906 | 3.996 | 0.118 | 0.0259 | -0.0225 | -0.0069 |
| H16 | -4.020 | 0.637 | -2.709 | -0.0240 | 0.0106 | -0.0018 |
| H17 | -0.366 | -1.593 | -4.659 | 0.0007 | -0.0037 | -0.0445 |
| H18 | -3.328 | -4.218 | -2.547 | -0.0095 | -0.0082 | 0.0018 |
| H19 | -0.253 | -5.469 | -2.350 | -0.0043 | 0.0006 | 0.0065 |
| H20 | 3.524 | -2.485 | -2.522 | -0.0068 | 0.0267 | 0.0250 |
| H21 | 4.828 | 1.038 | 0.427 | -0.0280 | 0.0038 | -0.0081 |

**OCO/C=C\CF**

Energy above the relaxed shape: 0.0100 hartree

| atom | x (bohr) | y (bohr) | z (bohr) | Fx (hartree/bohr) | Fy (hartree/bohr) | Fz (hartree/bohr) |
| --- | --- | --- | --- | --- | --- | --- |
| O1 | 4.603 | -1.638 | -1.354 | -0.0046 | 0.0156 | -0.0309 |
| C2 | 2.241 | -2.721 | -1.933 | 0.0035 | 0.0162 | 0.0473 |
| O3 | 0.278 | -0.988 | -1.293 | 0.0084 | -0.0124 | 0.0093 |
| C4 | 0.175 | -0.538 | 1.264 | -0.0402 | 0.0312 | -0.0207 |
| C5 | -1.505 | 1.170 | 2.141 | 0.0220 | -0.0178 | 0.0553 |
| C6 | -3.237 | 2.662 | 0.650 | -0.0224 | 0.0229 | -0.0103 |
| F7 | -2.646 | 5.273 | 0.879 | -0.0004 | -0.0107 | -0.0021 |
| H8 | 4.776 | -0.191 | -2.542 | 0.0010 | -0.0213 | 0.0209 |
| H9 | 2.112 | -4.425 | -0.752 | -0.0005 | 0.0040 | -0.0060 |
| H10 | 1.922 | -3.084 | -3.839 | 0.0008 | -0.0085 | -0.0335 |
| H11 | 1.327 | -1.625 | 2.456 | 0.0165 | -0.0122 | 0.0116 |
| H12 | -1.569 | 1.456 | 4.280 | 0.0025 | -0.0057 | -0.0337 |
| H13 | -3.101 | 2.154 | -1.322 | -0.0005 | 0.0022 | -0.0058 |
| H14 | -5.245 | 2.539 | 1.251 | 0.0140 | -0.0036 | -0.0012 |

**C=CCC(=O)C(=O)C1CCC1**

Energy above the relaxed shape: 0.0122 hartree

| atom | x (bohr) | y (bohr) | z (bohr) | Fx (hartree/bohr) | Fy (hartree/bohr) | Fz (hartree/bohr) |
| --- | --- | --- | --- | --- | --- | --- |
| C1 | 4.823 | 2.563 | -4.520 | 0.0341 | 0.0055 | 0.0062 |
| C2 | 2.415 | 2.624 | -3.963 | -0.0412 | -0.0152 | -0.0069 |
| C3 | 1.244 | 4.383 | -2.035 | 0.0130 | -0.0078 | 0.0002 |
| C4 | 0.546 | 2.958 | 0.326 | -0.0037 | -0.0086 | 0.0108 |
| O5 | 1.566 | 3.217 | 2.365 | -0.0025 | 0.0013 | -0.0085 |
| C6 | -1.615 | 0.992 | 0.095 | -0.0175 | -0.0067 | -0.0293 |
| O7 | -2.866 | 0.861 | -1.861 | 0.0153 | 0.0094 | 0.0172 |
| C8 | -1.963 | -0.863 | 2.177 | 0.0081 | 0.0071 | -0.0115 |
| C9 | 0.171 | -2.816 | 2.320 | -0.0112 | -0.0394 | 0.0175 |
| C10 | -1.992 | -4.773 | 3.102 | 0.0142 | -0.0115 | 0.0135 |
| C11 | -3.924 | -2.972 | 1.998 | -0.0196 | -0.0004 | -0.0474 |
| H12 | 6.129 | 3.822 | -3.511 | -0.0033 | -0.0062 | -0.0076 |
| H13 | 5.611 | 1.217 | -5.849 | -0.0019 | 0.0039 | 0.0007 |
| H14 | 1.113 | 1.299 | -4.967 | 0.0098 | 0.0137 | 0.0119 |
| H15 | 2.630 | 5.820 | -1.490 | -0.0068 | 0.0002 | -0.0020 |
| H16 | -0.476 | 5.149 | -2.816 | -0.0041 | 0.0076 | -0.0024 |
| H17 | -2.052 | 0.114 | 3.923 | -0.0012 | 0.0097 | 0.0193 |
| H18 | 1.641 | -2.639 | 3.745 | 0.0015 | 0.0077 | -0.0049 |
| H19 | 0.944 | -3.420 | 0.509 | 0.0002 | 0.0072 | -0.0008 |
| H20 | -2.232 | -4.927 | 5.174 | 0.0059 | 0.0046 | -0.0091 |
| H21 | -1.862 | -6.732 | 2.401 | -0.0013 | 0.0109 | -0.0019 |
| H22 | -5.730 | -2.667 | 2.951 | 0.0042 | -0.0021 | 0.0000 |
| H23 | -4.358 | -3.435 | -0.104 | 0.0081 | 0.0092 | 0.0352 |

**C/C=C\c1cccc(C2CCC2)c1**

Energy above the relaxed shape: 0.0577 hartree

| atom | x (bohr) | y (bohr) | z (bohr) | Fx (hartree/bohr) | Fy (hartree/bohr) | Fz (hartree/bohr) |
| --- | --- | --- | --- | --- | --- | --- |
| C1 | -5.717 | 2.183 | 0.626 | 0.0103 | -0.0069 | 0.1024 |
| C2 | -4.430 | 3.918 | 2.773 | -0.0306 | -0.0058 | -0.0414 |
| C3 | -2.184 | 3.574 | 3.877 | -0.0115 | -0.0178 | -0.0255 |
| C4 | -0.357 | 1.556 | 3.387 | -0.0051 | -0.0109 | -0.0403 |
| C5 | 0.992 | 0.571 | 5.393 | -0.0132 | 0.0099 | 0.0032 |
| C6 | 2.602 | -1.451 | 5.032 | 0.0170 | 0.0134 | -0.0006 |
| C7 | 3.141 | -2.191 | 2.668 | 0.0092 | -0.0500 | -0.0706 |
| C8 | 1.828 | -1.160 | 0.479 | 0.0414 | -0.0513 | -0.0076 |
| C9 | 2.453 | -2.168 | -2.117 | -0.0360 | 0.0157 | -0.0294 |
| C10 | 0.173 | -2.979 | -4.086 | 0.0260 | 0.0713 | 0.0414 |
| C11 | 1.762 | -1.836 | -6.178 | -0.0133 | -0.0139 | -0.0435 |
| C12 | 3.276 | -0.310 | -4.325 | 0.0013 | -0.0079 | 0.0319 |
| C13 | 0.046 | 0.593 | 0.747 | 0.0050 | 0.0237 | 0.1169 |
| H14 | -4.736 | 0.396 | 0.705 | -0.0016 | -0.0080 | -0.0027 |
| H15 | -5.532 | 2.914 | -1.129 | 0.0013 | 0.0277 | -0.0551 |
| H16 | -7.702 | 1.886 | 1.221 | 0.0103 | 0.0032 | -0.0097 |
| H17 | -5.597 | 5.601 | 3.192 | 0.0112 | -0.0111 | 0.0043 |
| H18 | -1.650 | 4.864 | 5.250 | 0.0090 | 0.0242 | 0.0276 |
| H19 | 0.787 | 1.365 | 7.271 | -0.0038 | 0.0001 | -0.0023 |
| H20 | 3.829 | -2.115 | 6.442 | 0.0048 | -0.0104 | 0.0249 |
| H21 | 4.477 | -3.932 | 2.227 | -0.0260 | 0.0427 | 0.0133 |
| H22 | 3.759 | -3.673 | -2.098 | 0.0170 | -0.0183 | 0.0063 |
| H23 | -1.422 | -1.742 | -3.606 | 0.0012 | -0.0034 | -0.0037 |
| H24 | -0.427 | -4.797 | -4.119 | -0.0139 | -0.0570 | -0.0030 |
| H25 | 0.638 | -0.738 | -7.588 | 0.0122 | -0.0085 | 0.0078 |
| H26 | 2.788 | -3.363 | -7.230 | -0.0028 | 0.0167 | 0.0104 |
| H27 | 5.302 | -0.180 | -4.432 | 0.0068 | 0.0054 | -0.0093 |
| H28 | 2.419 | 1.528 | -4.037 | 0.0017 | 0.0042 | 0.0005 |
| H29 | -0.823 | 1.556 | -0.652 | -0.0277 | 0.0233 | -0.0462 |